## Computed torsional energies (isolated molecules, the rest relaxed at each angle, atoms numbered as in the SMILES, hydrogens last, from a machine-learned potential, ±0.4 kJ/mol)

### C[Si](C)(C)/C=C/Cl

C1-Si2-C5-C6 angle (degrees)  torsional energy (kJ/mol)
-120                          0
-60                           6
0                             0
60                            6
120                           0
180                           6

### CN(C)CO[SiH3]

C1-N2-C4-O5 angle (degrees)  torsional energy (kJ/mol)
-120                         24
-60                          0
0                            37
60                           0
120                          24
180                          13

### CC(C)(C)c1cnco1

C1-C2-C5-C6 angle (degrees)  torsional energy (kJ/mol)
-120                         0
-60                          10
0                            0
60                           10
120                          0
180                          10

### Nc1ccc([C@@H]2C=CCC2)cc1

C4-C5-C6-C7 angle (degrees)  torsional energy (kJ/mol)
-120                         1
-60                          8
0                            6
60                           1
120                          8
180                          5